# Reaction thermochemistry (computed, isolated molecules, 298.15 K, ±3 kJ/mol)

{"reaction": "C=Cc1cnc(NC(C)=O)nc1 + chlorine, ClCl → C=Cc1cnc(NC(C)=O)nc1Cl + hydrogen chloride, Cl", "type": "chlorination of the aromatic ring", "reaction_enthalpy_kj_per_mol": -128, "delta_g_kj_per_mol": -125}
{"reaction": "C=Cc1cnc(NC(C)=O)nc1 + nitric acid, O[N+](=O)[O-] → C=Cc1cnc(NC(C)=O)nc1[N+](=O)[O-] + water, O", "type": "nitration of the aromatic ring with nitric acid", "reaction_enthalpy_kj_per_mol": -104, "delta_g_kj_per_mol": -98}
{"reaction": "C=Cc1cnc(O)nc1 + water, O → CC(O)c1cnc(O)nc1", "type": "addition of water to the C=C bond", "reaction_enthalpy_kj_per_mol": -40, "delta_g_kj_per_mol": 7}
{"reaction": "C=Cc1cnc(O)nc1 + hydrogen chloride, Cl → CC(Cl)c1cnc(O)nc1", "type": "addition of hydrogen chloride to the C=C bond", "reaction_enthalpy_kj_per_mol": -58, "delta_g_kj_per_mol": -12}
{"reaction": "C=Cc1cnc(OC(C)=O)nc1 + hydrogen bromide, Br → CC(=O)Oc1ncc(C(C)Br)cn1", "type": "addition of hydrogen bromide to the C=C bond", "reaction_enthalpy_kj_per_mol": -66, "delta_g_kj_per_mol": -20}
{"reaction": "C=Cc1cnc(OC(C)=O)nc1 + water, O → CC(=O)Oc1ncc(C(C)O)cn1", "type": "addition of water to the C=C bond", "reaction_enthalpy_kj_per_mol": -41, "delta_g_kj_per_mol": 6}
{"reaction": "C=Cc1cnc(SC)nc1 + hydrogen chloride, Cl → CSc1ncc(C(C)Cl)cn1", "type": "addition of hydrogen chloride to the C=C bond", "reaction_enthalpy_kj_per_mol": -56, "delta_g_kj_per_mol": -11}
{"reaction": "C=Cc1cnc(SC)nc1 + 1,3-butadiene, C=CC=C → CSc1ncc(C2CC=CCC2)cn1", "type": "Diels-Alder reaction with 1,3-butadiene", "reaction_enthalpy_kj_per_mol": -158, "delta_g_kj_per_mol": -96}